Computed electron affinities of radicals (gas phase, 298.15 K, machine-learned potential, ±0.5 kcal/mol)

| radical | anion | electron affinity (kcal/mol) |
| --- | --- | --- |
| N#C[C]1CCNCC1 | N#C[C-]1CCNCC1 | 31.3 |
| N#CC1CC[N]CC1 | N#CC1CC[N-]CC1 | 30.3 |